**Computed bond dissociation enthalpies (isolated molecules, 298.15 K, machine-learned potential, ±1.9 kJ/mol)**

N#CCC#N:

bond: radicals formed | bond dissociation enthalpy (kJ/mol)
C-H: N#C[CH]C#N + hydrogen atom ([H]) | 370.1
C-C: [C]#N + [CH2]C#N | 442.8

FC(F)c1c[nH]nn1:

C-H: F[C](F)c1c[nH]nn1 + hydrogen atom ([H]) | 411.0
N-H: FC(F)C1=C[N]N=N1 + hydrogen atom ([H]) | 459.5
C-F: fluorine atom ([F]) + F[CH]c1c[nH]nn1 | 462.1
C-C: F[CH]F + [c]1c[nH]nn1 | 471.1
C-H: FC(F)c1[c][nH]nn1 + hydrogen atom ([H]) | 512.6

O=C(C=CCBr)CF:

C-Br: [CH2]C=CC(=O)CF + bromine atom ([Br]) | 215.5
C-H: O=C(C=C[CH]Br)CF + hydrogen atom ([H]) | 341.0
C-C: O=[C]C=CCBr + [CH2]F | 346.2
C-H: O=C([CH]F)C=CCBr + hydrogen atom ([H]) | 377.9
C-C: O=[C]CF + [CH]=CCBr | 407.4
C-C: [CH]=CC(=O)CF + [CH2]Br | 425.0
C-F: [CH2]C(=O)C=CCBr + fluorine atom ([F]) | 432.8
C-H: O=C(C=[C]CBr)CF + hydrogen atom ([H]) | 450.9
C-H: O=C([C]=CCBr)CF + hydrogen atom ([H]) | 459.8